Enthalpies of isomers, calculated (gas phase, 298.15 K)

**C7H10FNO2 (±0.9 kJ/mol)**

{"isomer": "C=C[C@H](CF)O/C=C/C(N)=O", "delta_h_relative_to_the_lowest_isomer_listed_kj_per_mol": 0.6}
{"isomer": "C=C[C@H](CF)O/C=C\\C(N)=O", "delta_h_relative_to_the_lowest_isomer_listed_kj_per_mol": 0.0}

**C13H17F3N4O2S (±4 kJ/mol)**

{"isomer": "CCCC(=O)N(C[C@H]1C[C@@H]2OCN[C@H]12)c1nc(C(F)(F)F)ns1", "delta_h_relative_to_the_lowest_isomer_listed_kj_per_mol": 111.4}
{"isomer": "NCC[C@]1(C=O)CC[C@@H](C(F)(F)F)[C@H](NC(=O)c2ncsn2)C1", "delta_h_relative_to_the_lowest_isomer_listed_kj_per_mol": 0.0}

**C7H9NO4 (±2 kJ/mol)**

{"isomer": "COC(=O)/C=C(\\C1CC1)[N+](=O)[O-]", "delta_h_relative_to_the_lowest_isomer_listed_kj_per_mol": 427.1}
{"isomer": "C=CCC(=O)/C=C/[C@H](O)[N+](=O)[O-]", "delta_h_relative_to_the_lowest_isomer_listed_kj_per_mol": 419.4}
{"isomer": "CC(=O)O/C=C\\[C@H]1C[C@@H]1[N+](=O)[O-]", "delta_h_relative_to_the_lowest_isomer_listed_kj_per_mol": 394.0}
{"isomer": "C=CCC(=O)O[C@H](C=C)[N+](=O)[O-]", "delta_h_relative_to_the_lowest_isomer_listed_kj_per_mol": 392.2}
{"isomer": "CC(=O)OCC(=O)/N=C/[C@H]1CO1", "delta_h_relative_to_the_lowest_isomer_listed_kj_per_mol": 177.9}
{"isomer": "C#C[C@H](N)C(=O)OCOC(C)=O", "delta_h_relative_to_the_lowest_isomer_listed_kj_per_mol": 176.7}
{"isomer": "COC(=O)N1C[C@H](C=O)CC1=O", "delta_h_relative_to_the_lowest_isomer_listed_kj_per_mol": 6.3}
{"isomer": "C=CCC(=O)OC(=O)CC(N)=O", "delta_h_relative_to_the_lowest_isomer_listed_kj_per_mol": 0.0}

**C14H10N4 (±1.2 kJ/mol)**

{"isomer": "C(=N/c1ncc2ccncc2n1)/c1ccccc1", "delta_h_relative_to_the_lowest_isomer_listed_kj_per_mol": 19.9}
{"isomer": "C(=N\\c1ncc2ccncc2n1)/c1ccccc1", "delta_h_relative_to_the_lowest_isomer_listed_kj_per_mol": 0.0}